Conformers, calculated (isolated molecules, atoms numbered as in the SMILES, hydrogens last, from a machine-learned potential, ±0.004 eV)

C#C[C@H]1CC[C@@H](N(C)C)C1=O

conformer	shape	energy above the lowest (eV)
1	C5-C6-N7-C8 -158°	0.000
2	C5-C6-N7-C8 -51°	0.045
3	C5-C6-N7-C8 61°	0.049
4	C5-C6-N7-C8 -71°	0.107

CC(=O)O/C=N/C(=O)CCN

conformer	shape	energy above the lowest (eV)
1	C1-C2-O4-C5 177°; C2-O4-C5-N6 175°; C5-N6-C7-O8 -49°; N6-C7-C9-C10 -176°; C7-C9-C10-N11 64°	0.000
2	C1-C2-O4-C5 179°; C2-O4-C5-N6 178°; C5-N6-C7-O8 -62°; N6-C7-C9-C10 -55°; C7-C9-C10-N11 -52°	0.013
3	C1-C2-O4-C5 -178°; C2-O4-C5-N6 -174°; C5-N6-C7-O8 47°; N6-C7-C9-C10 -177°; C7-C9-C10-N11 65°	0.035
4	C1-C2-O4-C5 179°; C2-O4-C5-N6 177°; C5-N6-C7-O8 -66°; N6-C7-C9-C10 -116°; C7-C9-C10-N11 60°	0.049
5	C1-C2-O4-C5 177°; C2-O4-C5-N6 173°; C5-N6-C7-O8 -46°; N6-C7-C9-C10 -177°; C7-C9-C10-N11 -180°	0.095

Cc1ccc([C@H](CO)CC(=O)O)cc1

conformer	shape	energy above the lowest (eV)
1	C4-C5-C6-C7 -89°; C5-C6-C7-O8 -62°; C6-C7-O8-H23 65°; C5-C6-C9-C10 -162°; C6-C9-C10-O11 6°	0.000
2	C4-C5-C6-C7 69°; C5-C6-C7-O8 -173°; C6-C7-O8-H23 -48°; C5-C6-C9-C10 -157°; C6-C9-C10-O11 12°; hydrogen bond O8-H···O11 2.24 Å	0.001
3	C4-C5-C6-C7 -123°; C5-C6-C7-O8 176°; C6-C7-O8-H23 -68°; C5-C6-C9-C10 -71°; C6-C9-C10-O11 -26°	0.033
4	C4-C5-C6-C7 66°; C5-C6-C7-O8 60°; C6-C7-O8-H23 -58°; C5-C6-C9-C10 -56°; C6-C9-C10-O11 127°	0.038
5	C4-C5-C6-C7 -111°; C5-C6-C7-O8 167°; C6-C7-O8-H23 77°; C5-C6-C9-C10 -172°; C6-C9-C10-O11 -95°; hydrogen bond O8-H···O11 2.09 Å	0.041

CN(C)C(=O)CC=O

conformer	shape	energy above the lowest (eV)
1	C1-N2-C4-O5 177°; N2-C4-C6-C7 -79°; C4-C6-C7-O8 120°	0.000
2	C1-N2-C4-O5 175°; N2-C4-C6-C7 -80°; C4-C6-C7-O8 117°	0.001
3	C1-N2-C4-O5 178°; N2-C4-C6-C7 -180°; C4-C6-C7-O8 132°	0.029